Calculated deprotonation enthalpies of CC(=O)NC1C=CCCC1 (gas phase, 298.15 K, machine-learned potential, ±0.02 eV)

ion formed	atom	deprotonation enthalpy (eV)
CC(=O)[N-]C1C=CCCC1	N	15.544
[CH2-]C(=O)NC1C=CCCC1	C	16.278